## Conformers, calculated (isolated molecules, atoms numbered as in the SMILES, hydrogens last, ±0.1 kcal/mol)

### CC[P@H]C(C)(C)C

| conformer | shape | relative energy (kcal/mol) |
| --- | --- | --- |
| 1 | C1-C2-P3-C4 173°; C2-P3-C4-C5 -51° | 0.00 |
| 2 | C1-C2-P3-C4 -78°; C2-P3-C4-C5 -155° | 0.74 |
| 3 | C1-C2-P3-C4 55°; C2-P3-C4-C5 -74° | 2.05 |

### CC[P@H]CCN

| conformer | shape | relative energy (kcal/mol) |
| --- | --- | --- |
| 1 | C1-C2-P3-C4 -67°; C2-P3-C4-C5 -50°; P3-C4-C5-N6 -178°; C4-C5-N6-H17 -61° | 0.00 |
| 2 | C1-C2-P3-C4 -70°; C2-P3-C4-C5 -44°; P3-C4-C5-N6 -61°; C4-C5-N6-H17 -60° | 0.05 |
| 3 | C1-C2-P3-C4 168°; C2-P3-C4-C5 -176°; P3-C4-C5-N6 -66°; C4-C5-N6-H17 62° | 0.13 |
| 4 | C1-C2-P3-C4 169°; C2-P3-C4-C5 84°; P3-C4-C5-N6 67°; C4-C5-N6-H17 -179° | 0.18 |
| 5 | C1-C2-P3-C4 172°; C2-P3-C4-C5 -172°; P3-C4-C5-N6 -62°; C4-C5-N6-H17 -60° | 0.31 |

### CC[P@H]CN

| conformer | shape | relative energy (kcal/mol) |
| --- | --- | --- |
| 1 | C1-C2-P3-C4 64°; C2-P3-C4-N5 77°; P3-C4-N5-H14 63° | 0.00 |
| 2 | C1-C2-P3-C4 175°; C2-P3-C4-N5 79°; P3-C4-N5-H14 63° | 0.04 |
| 3 | C1-C2-P3-C4 171°; C2-P3-C4-N5 77°; P3-C4-N5-H14 -63° | 0.28 |
| 4 | C1-C2-P3-C4 -81°; C2-P3-C4-N5 85°; P3-C4-N5-H14 58° | 0.32 |
| 5 | C1-C2-P3-C4 167°; C2-P3-C4-N5 -172°; P3-C4-N5-H14 -56° | 0.35 |